# Enthalpies of isomers, computed (isolated molecules, 298.15 K, from a machine-learned potential, ±0.9 kJ/mol)

## C9H18SSi

isomer,enthalpy above the lowest of these (kJ/mol)
C=C[C@H](S/C=C\[SiH3])C(C)(C)C,4.6
C=C[C@H](S/C=C/[SiH3])C(C)(C)C,0.0

## C9H16O

isomer,enthalpy above the lowest of these (kJ/mol)
C=C[C@@H]1CC[C@H](OC)CC1,0.3
C=C[C@@H]1CC[C@@H](OC)CC1,0.0

## C6H11B2FO5S

isomer,enthalpy above the lowest of these (kJ/mol)
C=COB(OB(O)O)[C@H]1S[C@@H](F)[C@H]1OC,4.5
C=COB(OB(O)O)[C@H]1S[C@H](F)[C@H]1OC,2.4
C=COB(OB(O)O)[C@H]1S[C@@H](F)[C@@H]1OC,0.8
C=COB(OB(O)O)[C@H]1S[C@H](F)[C@@H]1OC,0.0